Computed bond dissociation enthalpies (gas phase, 298.15 K, machine-learned potential, ±2 kJ/mol)

Oc1cc(C2CCC2)ccn1:

bond	radicals formed	bond dissociation enthalpy (kJ/mol)
C-O	[OH] + [c]1cc(C2CCC2)ccn1	481.2
C-H	Oc1[c]c(C2CCC2)ccn1 + [H]	478.7
C-H	Oc1cc(C2CCC2)[c]cn1 + [H]	477.7
C-H	Oc1cc(C2CCC2)c[c]n1 + [H]	453.6
C-C	Oc1c[c]ccn1 + [CH]1CCC1	437.0
C-H	Oc1cc(C2[CH]CC2)ccn1 + [H]	420.1
C-H	Oc1cc(C2C[CH]C2)ccn1 + [H]	419.1
O-H	[O]c1cc(C2CCC2)ccn1 + [H]	405.5
C-H	Oc1cc([C]2CCC2)ccn1 + [H]	363.2

Oc1cc(C2CO2)ccn1:

bond	radicals formed	bond dissociation enthalpy (kJ/mol)
C-O	[OH] + [c]1cc(C2CO2)ccn1	482.1
C-H	Oc1[c]c(C2CO2)ccn1 + [H]	481.7
C-H	Oc1cc(C2CO2)[c]cn1 + [H]	481.6
C-C	Oc1c[c]ccn1 + [CH]1CO1	459.1
C-H	Oc1cc(C2CO2)c[c]n1 + [H]	455.0
C-H	Oc1cc(C2[CH]O2)ccn1 + [H]	434.6
O-H	[O]c1cc(C2CO2)ccn1 + [H]	407.2
C-H	Oc1cc([C]2CO2)ccn1 + [H]	407.0

Oc1cc(CF)ccn1:

bond	radicals formed	bond dissociation enthalpy (kJ/mol)
C-O	[OH] + FCc1c[c]ncc1	482.4
C-H	Oc1[c]c(CF)ccn1 + [H]	481.1
C-H	Oc1cc(CF)[c]cn1 + [H]	480.3
C-H	Oc1cc(CF)c[c]n1 + [H]	455.3
C-C	Oc1c[c]ccn1 + [CH2]F	432.8
C-F	[CH2]c1ccnc(O)c1 + [F]	418.4
O-H	[O]c1cc(CF)ccn1 + [H]	408.4
C-H	Oc1cc([CH]F)ccn1 + [H]	368.7

Oc1cc(OC(F)(F)F)ccn1:

bond	radicals formed	bond dissociation enthalpy (kJ/mol)
C-F	Oc1cc(O[C](F)F)ccn1 + [F]	530.8
C-H	Oc1[c]c(OC(F)(F)F)ccn1 + [H]	486.7
C-H	Oc1cc(OC(F)(F)F)[c]cn1 + [H]	486.1
C-O	[OH] + FC(F)(F)Oc1c[c]ncc1	483.1
C-O	Oc1c[c]ccn1 + [O]C(F)(F)F	461.3
C-H	Oc1cc(OC(F)(F)F)c[c]n1 + [H]	456.4
O-H	[O]c1cc(OC(F)(F)F)ccn1 + [H]	413.1
C-O	[O]c1ccnc(O)c1 + F[C](F)F	367.2